# Calculated deprotonation enthalpies (gas phase, 298.15 K, ±2 kJ/mol)

## O=C1CC(=O)N(F)C(=O)N1

{"ion_formed": "O=c1[cH-]c(=O)n(F)c(=O)[nH]1", "atom": "C", "deprotonation_enthalpy_kj_per_mol": 1337.2}
{"ion_formed": "O=C1CC(=O)N(F)C(=O)[N-]1", "atom": "N", "deprotonation_enthalpy_kj_per_mol": 1362.7}

## c1nsc2c1CCN2

{"ion_formed": "c1nsc2c1CC[N-]2", "atom": "N", "deprotonation_enthalpy_kj_per_mol": 1478.1}

## COC(=O)C1COC(O)C1

{"ion_formed": "COC(=O)C1COC([O-])C1", "atom": "O", "deprotonation_enthalpy_kj_per_mol": 1515.5}
{"ion_formed": "COC(=O)[C-]1COC(O)C1", "atom": "C", "deprotonation_enthalpy_kj_per_mol": 1517.7}